Bond strengths, calculated (gas phase, 298.15 K, some bonds left out, machine-learned potential, ±0.6 kcal/mol):

CC(=O)CC(C#N)c1ccc(C)cc1:

bond: radicals formed; bond dissociation enthalpy (kcal/mol)
C-H: CC(=O)CC(C#N)c1[c]cc(C)cc1 + [H] (hydrogen atom); 113.0
C-H: CC(=O)CC(C#N)c1c[c]c(C)cc1 + [H] (hydrogen atom); 112.7
C-C: CC(=O)C[CH]c1ccc(C)cc1 + [C]#N; 107.3
C-C: CC(=O)CC(C#N)c1cc[c]cc1 + [CH3] (methyl radical); 103.7
C-H: [CH2]C(=O)CC(C#N)c1ccc(C)cc1 + [H] (hydrogen atom); 96.5
C-C: CC(=O)C[CH]C#N + Cc1cc[c]cc1; 95.0
C-H: CC(=O)[CH]C(C#N)c1ccc(C)cc1 + [H] (hydrogen atom); 93.3
C-H: [CH2]c1ccc(C(C#N)CC(C)=O)cc1 + [H] (hydrogen atom); 90.4
C-C: [CH3] (methyl radical) + Cc1ccc(C(C#N)C[C]=O)cc1; 86.2
C-C: C[C]=O (acetyl radical) + [CH2]C(C#N)c1ccc(C)cc1; 85.8
C-H: CC(=O)C[C](C#N)c1ccc(C)cc1 + [H] (hydrogen atom); 81.1
C-C: [CH2]C(C)=O + Cc1ccc([CH]C#N)cc1; 65.6

CN(C)CC(C)(C)[N+](=O)[O-]:

C-H: [CH2]C(C)(CN(C)C)[N+](=O)[O-] + [H] (hydrogen atom); 102.8
C-H: [CH2]N(C)CC(C)(C)[N+](=O)[O-] + [H] (hydrogen atom); 92.1
C-H: CN(C)[CH]C(C)(C)[N+](=O)[O-] + [H] (hydrogen atom); 91.9
C-C: C[C](CN(C)C)[N+](=O)[O-] + [CH3] (methyl radical); 83.9
C-N: C[N]C + [CH2]C(C)(C)[N+](=O)[O-]; 79.6
C-N: [CH3] (methyl radical) + C[N]CC(C)(C)[N+](=O)[O-]; 77.0
C-C: [CH2]N(C)C + C[C](C)[N+](=O)[O-]; 74.4
C-N: C[C](C)CN(C)C + O=[N+][O-]; 60.7

C#CCC(=O)Oc1ccccc1:

C-H: [C]#CCC(=O)Oc1ccccc1 + [H] (hydrogen atom); 133.8
C-C: [C]#C + [CH2]C(=O)Oc1ccccc1; 118.6
C-H: C#CCC(=O)Oc1[c]cccc1 + [H] (hydrogen atom); 113.9
C-H: C#CCC(=O)Oc1cc[c]cc1 + [H] (hydrogen atom); 113.4
C-H: C#CCC(=O)Oc1c[c]ccc1 + [H] (hydrogen atom); 113.0
C-O: C#CCC([O])=O + [c]1ccccc1 (phenyl radical); 100.5
C-H: C#C[CH]C(=O)Oc1ccccc1 + [H] (hydrogen atom); 85.7
C-O: C#CC[C]=O + [O]c1ccccc1 (phenoxy radical); 76.0

O=C(O)C(Cc1ccc(F)cc1)[N+](=O)[O-]:

C-F: O=C(O)C(Cc1cc[c]cc1)[N+](=O)[O-] + [F] (fluorine atom); 126.6
C-H: O=C(O)C(Cc1c[c]c(F)cc1)[N+](=O)[O-] + [H] (hydrogen atom); 115.4
C-H: O=C(O)C(Cc1[c]cc(F)cc1)[N+](=O)[O-] + [H] (hydrogen atom); 112.9
O-H: [O]C(=O)C(Cc1ccc(F)cc1)[N+](=O)[O-] + [H] (hydrogen atom); 112.1
C-O: O=[C]C(Cc1ccc(F)cc1)[N+](=O)[O-] + [OH] (hydroxyl radical); 108.9
C-C: [CH2]C(C(=O)O)[N+](=O)[O-] + Fc1cc[c]cc1; 105.2
C-H: O=C(O)[C](Cc1ccc(F)cc1)[N+](=O)[O-] + [H] (hydrogen atom); 95.2
C-H: O=C(O)C([CH]c1ccc(F)cc1)[N+](=O)[O-] + [H] (hydrogen atom); 89.5
C-C: O=[C]O + O=[N+]([O-])[CH]Cc1ccc(F)cc1; 84.4
C-C: O=C(O)[CH][N+](=O)[O-] + [CH2]c1ccc(F)cc1; 76.1
C-N: O=C(O)[CH]Cc1ccc(F)cc1 + O=[N+][O-]; 50.2